Calculated reaction enthalpies from bond strengths (isolated molecules, 298.15 K, bond dissociation enthalpies in kcal/mol, from a machine-learned potential, ±0.4 kcal/mol):

CCC1C=N1 + bromine, BrBr → bromoethane, CCBr + BrC1C=N1: ΔH -5.0 kcal/mol
  broken: C-C in CCC1C=N1 93.5, Br-Br in bromine, BrBr 46.0
  formed: C-Br in bromoethane, CCBr 70.9, C-Br in BrC1C=N1 73.6